## Tautomers (calculated, gas phase, 298.15 K, ±0.018 to 0.04 eV)

tautomer A	tautomer B	ΔH (A to B) (eV)	ΔG (A to B) (eV)
CC(=O)Nc1ncnc2c(C(O)CC(C)(C)C3CS3)cccc12	C=C(O)N=c1nc[nH]c2c(C(O)CC(C)(C)C3CS3)cccc12	1.109	1.127
CC(=O)Nc1ncnc2c(C(O)CC(C)(C)C3CS3)cccc12	CC(=O)N=c1[nH]cnc2c(C(O)CC(C)(C)C3CS3)cccc12	-0.021	-0.005
CC(=O)Nc1ncnc2c(C(O)CC(C)(C)C3CS3)cccc12	C=C(O)Nc1ncnc2c(C(O)CC(C)(C)C3CS3)cccc12	0.707	0.727
CC(=O)Nc1ncnc2c(C(O)CC(C)(C)C3CS3)cccc12	CC(=O)N=c1nc[nH]c2c(C(O)CC(C)(C)C3CS3)cccc12	0.505	0.484
CS(=O)c1ccnc(O)c1	CS(=O)c1cc[nH]c(=O)c1	0.031	0.024
N#CCCC(=O)OC(=O)CC1CCC1	N#CCC=C(O)OC(O)=CC1CCC1	1.809	1.824
N#CCCC(=O)OC(=O)CC1CCC1	N#CCC=C(O)OC(=O)CC1CCC1	0.702	0.734
N#CCCC(=O)OC(=O)CC1CCC1	N#CCCC(=O)OC(O)=CC1CCC1	0.714	0.731
CC(=O)COC(=O)NCN	CC(O)=COC(=O)NCN	0.429	0.458
CC(=O)COC(=O)NCN	C=C(O)COC(O)=NCN	1.095	1.185
CC(=O)COC(=O)NCN	C=C(O)COC(=O)NCN	0.443	0.496
CC(=O)COC(=O)NCN	CC(=O)COC(O)=NCN	0.888	0.897
O=CCN(C=O)CCCl	O=CN(C=CO)CCCl	0.217	0.252
C=CCNC(=O)NCO	C=CCN=C(O)NCO	0.670	0.685
C=CCNC(=O)NCO	C=CCNC(O)=NCO	0.688	0.680
CC(C)CC(=O)OCCN	CC(C)C=C(O)OCCN	1.093	1.116
CC(=O)OC1CCN(C(F)(F)F)C(=O)C1	C=C(O)OC1C=C(O)N(C(F)(F)F)CC1	1.943	1.966
CC(=O)OC1CCN(C(F)(F)F)C(=O)C1	CC(=O)OC1C=C(O)N(C(F)(F)F)CC1	0.809	0.797
CC(=O)OC1CCN(C(F)(F)F)C(=O)C1	C=C(O)OC1CCN(C(F)(F)F)C(=O)C1	1.170	1.196